## Isomers, calculated (gas phase, 298.15 K, ±0.014 eV)

### C14H20BrN3O2

isomer                                        ΔH relative to the lowest isomer listed (eV)
NC(=O)[C@@H](O)[C@H](Cc1cnccn1)C1(Br)CCCCC1   0.000
NC(=O)[C@@H](O)[C@@H](Cc1cnccn1)C1(Br)CCCCC1  0.016

### C15H17N5O2S2

isomer                                                        ΔH relative to the lowest isomer listed (eV)
C#C[C@@](C)([C@@H]1N[C@H]2CCSC[C@@H]2S1)n1nc(N)nc1C#CC(=O)O   0.000
C#C[C@@](C)([C@@H]1N[C@@H]2CCSC[C@H]2S1)n1nc(N)nc1C#CC(=O)O   0.031
C#C[C@@](C)([C@@H]1N[C@@H]2CCSC[C@@H]2S1)n1nc(N)nc1C#CC(=O)O  0.111
C#C[C@@](C)([C@H]1N[C@@H]2CCSC[C@@H]2S1)n1nc(N)nc1C#CC(=O)O   0.151